Calculated conformers (gas phase, atoms numbered as in the SMILES, hydrogens last, machine-learned potential, ±0.4 kJ/mol)

**O=C(O[C@H]1C[C@@H](C(F)F)CCNCO1)C1CCCC1**

conformer,shape,relative energy (kJ/mol)
1,O1-C2-O3-C4 -6°; C2-O3-C4-C5 166°; C5-C6-C7-F8 -174°; O1-C2-C15-C16 -14°,0.0
2,O1-C2-O3-C4 -5°; C2-O3-C4-C5 165°; C5-C6-C7-F8 -173°; O1-C2-C15-C16 122°,2.7
3,O1-C2-O3-C4 -3°; C2-O3-C4-C5 166°; C5-C6-C7-F8 -58°; O1-C2-C15-C16 -119°,4.1
4,O1-C2-O3-C4 -7°; C2-O3-C4-C5 148°; C5-C6-C7-F8 -178°; O1-C2-C15-C16 101°,17.8
5,O1-C2-O3-C4 -8°; C2-O3-C4-C5 164°; C5-C6-C7-F8 57°; O1-C2-C15-C16 -141°,17.9

**CC(=O)[C@H](CC=O)Cc1ccc(F)cc1**

conformer,shape,relative energy (kJ/mol)
1,C1-C2-C4-C5 -132°; C2-C4-C5-C6 65°; C4-C5-C6-O7 -2°; C2-C4-C8-C9 -59°; C4-C8-C9-C10 -80°,0.0
2,C1-C2-C4-C5 -141°; C2-C4-C5-C6 65°; C4-C5-C6-O7 -1°; C2-C4-C8-C9 -175°; C4-C8-C9-C10 72°,2.6
3,C1-C2-C4-C5 -129°; C2-C4-C5-C6 168°; C4-C5-C6-O7 -5°; C2-C4-C8-C9 -62°; C4-C8-C9-C10 98°,6.0
4,C1-C2-C4-C5 -150°; C2-C4-C5-C6 65°; C4-C5-C6-O7 2°; C2-C4-C8-C9 70°; C4-C8-C9-C10 97°,8.1

**COC(=O)[C@H]1CCCC[C@H]1OC**

conformer,shape,relative energy (kJ/mol)
1,C1-O2-C3-O4 -2°; O2-C3-C5-C6 -177°; C9-C10-O11-C12 -79°; C3 on C5 equatorial; O11 on C10 axial,0.0
2,C1-O2-C3-O4 -3°; O2-C3-C5-C6 130°; C9-C10-O11-C12 -164°; C3 on C5 axial; O11 on C10 equatorial,3.8
3,C1-O2-C3-O4 3°; O2-C3-C5-C6 -57°; C9-C10-O11-C12 -168°; C3 on C5 axial; O11 on C10 equatorial,8.3
4,C1-O2-C3-O4 2°; O2-C3-C5-C6 -75°; C9-C10-O11-C12 -68°; C3 on C5 axial; O11 on C10 equatorial,13.0
5,C1-O2-C3-O4 -1°; O2-C3-C5-C6 -176°; C9-C10-O11-C12 -81°,24.8

**NCc1ccc2ccccc2n1**

conformer,shape,relative energy (kJ/mol)
1,H13-N1-C2-C3 -48°; N1-C2-C3-C4 -167°,0.0
2,H13-N1-C2-C3 -71°; N1-C2-C3-C4 -41°,1.6
3,H13-N1-C2-C3 -175°; N1-C2-C3-C4 -61°,11.8